Distorted molecules: calculated positions (Å) and forces (eV/Å, ±0.009); atoms in the order of the SMILES, hydrogens last

CC#C[C@H](C=O)/C=C\CF:

Energy above the relaxed shape: 0.923 eV

atom x y z Fx Fy Fz
C1 -3.702 -1.109 -1.012 -0.939 0.146 -1.271
C2 -2.398 -0.592 -0.625 3.620 2.030 0.770
C3 -1.292 -0.068 -0.336 -5.398 -3.446 -0.985
C4 0.010 0.347 0.009 -0.115 3.001 1.099
C5 0.410 1.295 -1.137 0.607 -3.062 0.311
O6 1.069 2.243 -0.922 1.030 2.636 -0.025
C7 1.055 -0.685 0.268 -3.861 -2.727 -1.995
C8 2.128 -0.475 0.942 3.490 -1.957 0.789
C9 2.661 0.753 1.495 0.653 1.789 0.460
F10 3.281 0.465 2.738 -0.297 0.219 -0.909
H11 -3.601 -2.135 -1.388 0.056 0.212 0.072
H12 -4.190 -0.514 -1.871 0.803 -0.717 1.465
H13 -4.392 -1.165 -0.163 0.135 0.238 -0.195
H14 -0.120 1.074 0.891 0.538 -1.073 -0.910
H15 0.274 0.836 -2.127 -0.409 0.444 -0.369
H16 0.742 -1.764 -0.092 0.975 2.293 0.671
H17 2.818 -1.346 1.037 -0.532 0.729 0.126
H18 1.858 1.484 1.686 0.428 -0.115 -0.008
H19 3.424 1.242 0.811 -0.784 -0.638 0.908

CC/C=C\C(=O)OCc1ccco1:

Energy above the relaxed shape: 1.192 eV

atom x y z Fx Fy Fz
C1 0.765 0.494 3.465 -0.033 0.071 0.030
C2 0.694 -0.996 3.121 -2.641 0.732 0.918
C3 1.470 -1.301 1.979 8.330 -1.768 5.285
C4 1.453 -1.386 0.724 -2.129 0.236 -4.885
C5 0.159 -1.079 0.087 -0.091 -0.027 -0.871
O6 -0.804 -0.575 0.614 0.022 -0.019 0.052
O7 0.188 -1.436 -1.214 -0.153 0.039 -0.097
C8 -1.008 -1.118 -1.955 0.008 -0.030 -0.021
C9 -1.024 0.293 -2.397 -0.020 0.023 0.000
C10 -1.535 1.432 -1.862 0.032 -0.027 -0.017
C11 -1.186 2.489 -2.761 -0.031 0.035 0.014
C12 -0.491 1.908 -3.769 0.020 -0.012 0.001
O13 -0.380 0.571 -3.568 0.003 0.004 -0.014
H14 0.095 0.726 4.291 0.014 -0.021 0.000
H15 0.469 1.088 2.603 -0.011 0.008 0.010
H16 1.774 0.784 3.755 0.020 -0.034 -0.025
H17 0.932 -1.585 4.008 0.256 -0.095 -0.343
H18 -0.316 -1.241 2.809 -0.565 0.182 0.546
H19 2.681 -1.573 2.372 -3.130 0.724 -0.955
H20 2.250 -1.662 0.048 0.112 -0.003 0.374
H21 -1.877 -1.327 -1.338 0.007 0.003 -0.011
H22 -0.983 -1.781 -2.815 -0.013 -0.004 -0.002
H23 -2.072 1.498 -0.933 -0.010 0.003 0.008
H24 -1.422 3.534 -2.670 0.007 -0.017 0.000
H25 -0.033 2.288 -4.663 -0.005 -0.003 0.003